## Calculated bond dissociation enthalpy by substituent (gas phase, 298.15 K, ±2 kJ/mol)

| substituent | molecule | product | bond dissociation enthalpy (kJ/mol) |
| --- | --- | --- | --- |
| 4-aminophenyl | Nc1ccc(C(N)(O)CO)cc1 | Nc1ccc([C](O)CO)cc1 + [NH2] | 330.5 |
| silyl | NC(O)([SiH3])CO | [NH2] + OC[C](O)[SiH3] | 337.3 |
| methylthio | CSC(N)(O)CO | CS[C](O)CO + [NH2] | 362.6 |
| H | NC(O)CO | [NH2] + O[CH]CO | 369.1 |
| methyl | CC(N)(O)CO | C[C](O)CO + [NH2] | 370.6 |
| aminomethyl | NCC(N)(O)CO | NC[C](O)CO + [NH2] | 375.0 |
| acetoxy | CC(=O)OC(N)(O)CO | CC(=O)O[C](O)CO + [NH2] | 388.9 |

| substituent | molecule | product | bond dissociation enthalpy (kJ/mol) |
| --- | --- | --- | --- |
| propargyl | C#CCc1ccc(CC=C)cc1 | C#CCc1[c]cc(CC=C)cc1 + [H] | 468.1 |
| methyl | C=CCc1ccc(C)cc1 | C=CCc1c[c]c(C)cc1 + [H] | 470.3 |
| methoxy | C=CCc1ccc(OC)cc1 | C=CCc1c[c]c(OC)cc1 + [H] | 470.4 |
| chloromethyl | C=CCc1ccc(CCl)cc1 | C=CCc1c[c]c(CCl)cc1 + [H] | 472.8 |
| amino | C=CCc1ccc(N)cc1 | C=CCc1c[c]c(N)cc1 + [H] | 472.9 |
| phenoxy | C=CCc1ccc(Oc2ccccc2)cc1 | C=CCc1c[c]c(Oc2ccccc2)cc1 + [H] | 474.9 |
| trifluoromethyl | C=CCc1ccc(C(F)(F)F)cc1 | C=CCc1c[c]c(C(F)(F)F)cc1 + [H] | 477.1 |
| chloro | C=CCc1ccc(Cl)cc1 | C=CCc1c[c]c(Cl)cc1 + [H] | 478.4 |

| substituent | molecule | product | bond dissociation enthalpy (kJ/mol) |
| --- | --- | --- | --- |
| carbamoyl | CC(=O)Nc1ccccc1C(N)=O | CC(=O)Nc1ccc[c]c1C(N)=O + [H] | 459.5 |
| tert-butyl | CC(=O)Nc1ccccc1C(C)(C)C | CC(=O)Nc1ccc[c]c1C(C)(C)C + [H] | 459.8 |
| aminomethyl | CC(=O)Nc1ccccc1CN | CC(=O)Nc1ccc[c]c1CN + [H] | 470.2 |
| benzyl | CC(=O)Nc1ccccc1Cc1ccccc1 | CC(=O)Nc1ccc[c]c1Cc1ccccc1 + [H] | 470.6 |
| H | CC(=O)Nc1ccccc1 | CC(=O)Nc1c[c]ccc1 + [H] | 470.9 |
| cyclopropyl | CC(=O)Nc1ccccc1C1CC1 | CC(=O)Nc1ccc[c]c1C1CC1 + [H] | 471.3 |
| methoxy | COc1ccccc1NC(C)=O | COc1[c]cccc1NC(C)=O + [H] | 471.3 |
| vinyl | C=Cc1ccccc1NC(C)=O | C=Cc1[c]cccc1NC(C)=O + [H] | 471.6 |
| phenyl | CC(=O)Nc1ccccc1-c1ccccc1 | CC(=O)Nc1ccc[c]c1-c1ccccc1 + [H] | 473.0 |
| methoxycarbonyl | COC(=O)c1ccccc1NC(C)=O | COC(=O)c1[c]cccc1NC(C)=O + [H] | 473.1 |
| methylthio | CSc1ccccc1NC(C)=O | CSc1[c]cccc1NC(C)=O + [H] | 473.2 |
| amino | CC(=O)Nc1ccccc1N | CC(=O)Nc1ccc[c]c1N + [H] | 473.2 |
| mercapto | CC(=O)Nc1ccccc1S | CC(=O)Nc1ccc[c]c1S + [H] | 473.7 |
| formyl | CC(=O)Nc1ccccc1C=O | CC(=O)Nc1ccc[c]c1C=O + [H] | 473.8 |
| acetamido | CC(=O)Nc1ccccc1NC(C)=O | CC(=O)Nc1[c]cccc1NC(C)=O + [H] | 474.6 |
| bromo | CC(=O)Nc1ccccc1Br | CC(=O)Nc1ccc[c]c1Br + [H] | 475.5 |
| acetoxy | CC(=O)Nc1ccccc1OC(C)=O | CC(=O)Nc1ccc[c]c1OC(C)=O + [H] | 476.0 |
| ethynyl | C#Cc1ccccc1NC(C)=O | C#Cc1[c]cccc1NC(C)=O + [H] | 476.5 |
| hydroxy | CC(=O)Nc1ccccc1O | CC(=O)Nc1ccc[c]c1O + [H] | 480.4 |
| fluoro | CC(=O)Nc1ccccc1F | CC(=O)Nc1ccc[c]c1F + [H] | 482.0 |